# Vibrations, computed (gas phase, harmonic)

## CS(=O)(=O)c1nccc(-c2ccccc2)n1, C11H10N2O2S

Harmonic vibrations (cm^-1): 20, 35, 80, 90, 112, 186, 212, 229, 249, 279, 327, 339, 351, 408, 417, 455, 496, 521, 551, 622, 632, 666, 702, 716, 770, 776, 807, 849, 859, 869, 948, 976, 978, 996, 1005, 1008, 1015, 1018, 1047, 1093, 1104, 1131, 1174, 1177, 1204, 1217, 1261, 1316, 1339, 1356, 1358, 1384, 1393, 1453, 1458, 1469, 1486, 1536, 1581, 1624, 1634, 1652, 3070, 3174, 3185, 3189, 3192, 3197, 3201, 3210, 3216, 3226
Zero-point energy: 122.8 kcal/mol
Entropy at 298.15 K (vibrations below 60 cm^-1 counted as 60): 488.3 J/(mol K)
Rotational constants (GHz): 1.122, 0.265, 0.226

## NC[C@@H](S)C=O, C3H7NOS

Harmonic vibrations (cm^-1): 108, 162, 219, 284, 293, 321, 365, 467, 655, 727, 858, 865, 880, 966, 1036, 1051, 1136, 1188, 1227, 1331, 1353, 1406, 1428, 1496, 1651, 1767, 2672, 2963, 3013, 3057, 3106, 3524, 3614
Zero-point energy: 64.6 kcal/mol
Entropy at 298.15 K (vibrations below 60 cm^-1 counted as 60): 346.7 J/(mol K)
Rotational constants (GHz): 3.551, 2.465, 1.759

## CC(=O)c1ncc(F)cn1, C6H5FN2O

Harmonic vibrations (cm^-1): 31, 96, 152, 188, 310, 343, 385, 424, 480, 486, 579, 586, 638, 693, 796, 859, 946, 973, 978, 1046, 1049, 1145, 1215, 1272, 1283, 1327, 1399, 1419, 1465, 1473, 1477, 1610, 1630, 1778, 3058, 3130, 3172, 3189, 3195
Zero-point energy: 66.2 kcal/mol
Entropy at 298.15 K (vibrations below 60 cm^-1 counted as 60): 383.5 J/(mol K)
Rotational constants (GHz): 3.829, 0.824, 0.681

## C#CCC(C)(C)[C@@H]1CO[C@@H](N(C)c2nccs2)[C@H](N)C1, C15H23N3OS

Harmonic vibrations (cm^-1): 13, 30, 40, 48, 69, 106, 120, 130, 144, 161, 182, 208, 220, 224, 257, 260, 270, 297, 306, 322, 332, 354, 379, 391, 397, 424, 451, 474, 484, 496, 518, 558, 567, 587, 623, 633, 645, 654, 705, 752, 776, 813, 847, 875, 881, 899, 902, 911, 933, 950, 955, 982, 998, 1012, 1027, 1045, 1064, 1077, 1100, 1116, 1133, 1139, 1151, 1159, 1172, 1194, 1209, 1228, 1253, 1269, 1286, 1289, 1303, 1306, 1327, 1332, 1349, 1356, 1362, 1380, 1399, 1404, 1410, 1422, 1425, 1455, 1462, 1482, 1492, 1492, 1496, 1506, 1507, 1512, 1515, 1518, 1534, 1562, 1644, 2173, 2984, 2988, 3004, 3027, 3031, 3034, 3036, 3040, 3050, 3078, 3083, 3103, 3106, 3120, 3122, 3123, 3135, 3170, 3227, 3266, 3462, 3502, 3592
Zero-point energy: 230.0 kcal/mol
Entropy at 298.15 K (vibrations below 60 cm^-1 counted as 60): 619.2 J/(mol K)
Rotational constants (GHz): 0.616, 0.158, 0.155